Conformers (calculated, isolated molecules, atoms numbered as in the SMILES, hydrogens last, ±0.004 eV)

CN[C@@H](C(=O)[C@@H]1CCC[C@H]2CC[C@H]2C1)c1ccccc1S(N)(=O)=O:

conformer	shape	ΔE (eV)
1	C1-N2-C3-C4 -173°; N2-C3-C4-O5 16°; C3-C4-C6-C7 -176°; N2-C3-C15-C16 112°; C19-C20-S21-N22 109°; hydrogen bond N2-H···O23 2.11 Å; hydrogen bond N22-H···O5 2.12 Å	0.000
2	C1-N2-C3-C4 -79°; N2-C3-C4-O5 85°; C3-C4-C6-C7 -80°; N2-C3-C15-C16 -88°; C19-C20-S21-N22 -115°; hydrogen bond N2-H···O24 2.22 Å	0.117
3	C1-N2-C3-C4 172°; N2-C3-C4-O5 95°; C3-C4-C6-C7 -137°; N2-C3-C15-C16 -43°; C19-C20-S21-N22 -123°	0.121
4	C1-N2-C3-C4 170°; N2-C3-C4-O5 125°; C3-C4-C6-C7 -54°; N2-C3-C15-C16 -52°; C19-C20-S21-N22 -5°	0.151
5	C1-N2-C3-C4 171°; N2-C3-C4-O5 17°; C3-C4-C6-C7 91°; N2-C3-C15-C16 93°; C19-C20-S21-N22 -127°; hydrogen bond N22-H···O5 1.97 Å	0.175

CCCCCCC#N:

conformer	shape	ΔE (eV)
1	C1-C2-C3-C4 -180°; C2-C3-C4-C5 -179°; C3-C4-C5-C6 -180°; C4-C5-C6-C7 63°	0.000
2	C1-C2-C3-C4 -179°; C2-C3-C4-C5 -180°; C3-C4-C5-C6 180°; C4-C5-C6-C7 -180°	0.009
3	C1-C2-C3-C4 -64°; C2-C3-C4-C5 -178°; C3-C4-C5-C6 -180°; C4-C5-C6-C7 -63°	0.025
4	C1-C2-C3-C4 176°; C2-C3-C4-C5 63°; C3-C4-C5-C6 177°; C4-C5-C6-C7 -63°	0.026
5	C1-C2-C3-C4 -177°; C2-C3-C4-C5 -66°; C3-C4-C5-C6 -176°; C4-C5-C6-C7 -63°	0.026

CP(C)c1cncnc1Oc1nnco1:

conformer	shape	ΔE (eV)
1	C1-P2-C4-C5 13°; N8-C9-O10-C11 -1°; C9-O10-C11-N12 -105°	0.000
2	C1-P2-C4-C5 -129°; N8-C9-O10-C11 -3°; C9-O10-C11-N12 -102°	0.015
3	C1-P2-C4-C5 114°; N8-C9-O10-C11 1°; C9-O10-C11-N12 104°	0.022